**Reaction thermochemistry, calculated (isolated molecules, 298.15 K, ±0.04 eV)**

reaction: type; heat of reaction (eV)
CS(=O)(=O)c1c[nH]c2cc(O)ccc12 + ClCl → O=S(=O)(CCl)c1c[nH]c2cc(O)ccc12 + Cl: chlorination of a saturated carbon; -1.034
CS(=O)(=O)c1c[nH]c2cc(O)ccc12 + ClCl → CS(=O)(=O)c1c[nH]c2c(Cl)c(O)ccc12 + Cl: chlorination of the aromatic ring; -1.310
CS(=O)(=O)c1c[nH]c2cc(O)ccc12 + O[N+](=O)[O-] → CS(=O)(=O)c1c[nH]c2cc(O)c([N+](=O)[O-])cc12 + O: nitration of the aromatic ring with nitric acid; -1.428
CS(=O)(=O)c1c[nH]c2cc(O)ccc12 + ClCl → CS(=O)(=O)c1c[nH]c2cc(O)c(Cl)cc12 + Cl: chlorination of the aromatic ring; -1.304
CS(=O)(=O)c1c[nH]c2cc(S)ccc12 + ClCl → CS(=O)(=O)c1c[nH]c2c(Cl)c(S)ccc12 + Cl: chlorination of the aromatic ring; -1.293
CS(=O)(=O)c1c[nH]c2cc(S)ccc12 + O[N+](=O)[O-] → CS(=O)(=O)c1c([N+](=O)[O-])[nH]c2cc(S)ccc12 + O: nitration of the aromatic ring with nitric acid; -0.985
CS(=O)(=O)c1c[nH]c2cc(S)ccc12 + ClCl → O=S(=O)(CCl)c1c[nH]c2cc(S)ccc12 + Cl: chlorination of a saturated carbon; -1.030
CS(=O)(=O)c1c[nH]c2cc(S)ccc12 + ClCl → CS(=O)(=O)c1c[nH]c2cc(S)c(Cl)cc12 + Cl: chlorination of the aromatic ring; -1.227
CS(=O)(=O)c1c[nH]c2cc([N+](=O)[O-])ccc12 + ClCl → CS(=O)(=O)c1c[nH]c2cc([N+](=O)[O-])c(Cl)cc12 + Cl: chlorination of the aromatic ring; -0.912
CS(=O)(=O)c1c[nH]c2cc([N+](=O)[O-])ccc12 + O[N+](=O)[O-] → CS(=O)(=O)c1c[nH]c2cc([N+](=O)[O-])cc([N+](=O)[O-])c12 + O: nitration of the aromatic ring with nitric acid; -0.994
CS(=O)(=O)c1c[nH]c2cc([N+](=O)[O-])ccc12 + ClCl → CS(=O)(=O)c1c[nH]c2cc([N+](=O)[O-])cc(Cl)c12 + Cl: chlorination of the aromatic ring; -1.100
CS(=O)(=O)c1c[nH]c2cc([N+](=O)[O-])ccc12 + 3 [H][H] → CS(=O)(=O)c1c[nH]c2cc(N)ccc12 + 2 O: reduction of the nitro group with hydrogen; -4.719
CS(=O)(=O)c1ccc2c(Br)c[nH]c2c1 + Cl → CS(=O)(=O)c1ccc2c(Cl)c[nH]c2c1 + Br: exchange of bromine for chlorine; 0.072
CS(=O)(=O)c1ccc2c(Br)c[nH]c2c1 + ClCl → O=S(=O)(CCl)c1ccc2c(Br)c[nH]c2c1 + Cl: chlorination of a saturated carbon; -1.020
CS(=O)(=O)c1ccc2c(Br)c[nH]c2c1 + O[N+](=O)[O-] → CS(=O)(=O)c1cc2[nH]cc(Br)c2cc1[N+](=O)[O-] + O: nitration of the aromatic ring with nitric acid; -1.010
CS(=O)(=O)c1ccc2c(Br)c[nH]c2c1 + O[N+](=O)[O-] → CS(=O)(=O)c1ccc2c(Br)c[nH]c2c1[N+](=O)[O-] + O: nitration of the aromatic ring with nitric acid; -1.017
CS(=O)(=O)c1ccc2c(C#N)c[nH]c2c1 + O[N+](=O)[O-] → CS(=O)(=O)c1cc2[nH]cc(C#N)c2cc1[N+](=O)[O-] + O: nitration of the aromatic ring with nitric acid; -0.966
CS(=O)(=O)c1ccc2c(C#N)c[nH]c2c1 + ClCl → N#Cc1c[nH]c2cc(S(=O)(=O)CCl)ccc12 + Cl: chlorination of a saturated carbon; -1.014
CS(=O)(=O)c1ccc2c(C#N)c[nH]c2c1 + C → C#N + Cc1c[nH]c2cc(S(C)(=O)=O)ccc12: exchange of groups with methane; 0.400
CS(=O)(=O)c1ccc2c(C#N)c[nH]c2c1 + O → CS(=O)(=O)c1ccc2c(C(N)=O)c[nH]c2c1: addition of water to the C≡N bond; -0.772
CS(=O)(=O)c1ccc2c(C(N)=O)c[nH]c2c1 + ClCl → CS(=O)(=O)c1cc(Cl)c2c(C(N)=O)c[nH]c2c1 + Cl: chlorination of the aromatic ring; -1.117
CS(=O)(=O)c1ccc2c(C(N)=O)c[nH]c2c1 + O[N+](=O)[O-] → CS(=O)(=O)c1cc([N+](=O)[O-])c2c(C(N)=O)c[nH]c2c1 + O: nitration of the aromatic ring with nitric acid; -1.022
CS(=O)(=O)c1ccc2c(C(N)=O)c[nH]c2c1 + O → CS(=O)(=O)c1ccc2c(C(=O)O)c[nH]c2c1 + N: hydrolysis of the C(=O)-N bond; -0.047
CS(=O)(=O)c1ccc2c(C(N)=O)c[nH]c2c1 + ClCl → CS(=O)(=O)c1cc2[nH]cc(C(N)=O)c2cc1Cl + Cl: chlorination of the aromatic ring; -1.094